Conformers, calculated (gas phase, atoms numbered as in the SMILES, hydrogens last, from a machine-learned potential, ±0.1 kcal/mol)

**N#C[C@@H]1CN[C@H]2CC[C@@H]2C1**

| conformer | shape | ΔE (kcal/mol) |
| --- | --- | --- |
| 1 | C2 on C3 equatorial; C7 on C6 equatorial; C8 on C9 equatorial | 0.00 |
| 2 | differs in other angles | 3.12 |

**CN[C@@H]1CC[C@@H]2[C@@H](COc3ccccc3)[C@@H]3CNCC[C@@H]3[C@@H]2C1**

| conformer | shape | ΔE (kcal/mol) |
| --- | --- | --- |
| 1 | C1-N2-C3-C4 -171°; C6-C7-C8-O9 -179°; C7-C8-O9-C10 76°; C8-O9-C10-C11 5° | 0.00 |
| 2 | C1-N2-C3-C4 -63°; C6-C7-C8-O9 -175°; C7-C8-O9-C10 -175°; C8-O9-C10-C11 -106° | 2.31 |
| 3 | C1-N2-C3-C4 -68°; C6-C7-C8-O9 64°; C7-C8-O9-C10 179°; C8-O9-C10-C11 -179° | 3.42 |
| 4 | C1-N2-C3-C4 -69°; C6-C7-C8-O9 -177°; C7-C8-O9-C10 -179°; C8-O9-C10-C11 -1° | 4.40 |
| 5 | C1-N2-C3-C4 -162°; C6-C7-C8-O9 -63°; C7-C8-O9-C10 -180°; C8-O9-C10-C11 -2° | 4.57 |

**CN[C@@H]1CC[C@@H]2[C@H](COc3ccccc3)[C@@H]3CNCC[C@@H]3[C@@H]2C1**

| conformer | shape | ΔE (kcal/mol) |
| --- | --- | --- |
| 1 | C1-N2-C3-C4 -164°; C6-C7-C8-O9 70°; C7-C8-O9-C10 -178°; C8-O9-C10-C11 -2° | 0.00 |
| 2 | C1-N2-C3-C4 -175°; C6-C7-C8-O9 -69°; C7-C8-O9-C10 170°; C8-O9-C10-C11 5° | 0.36 |
| 3 | C1-N2-C3-C4 -72°; C6-C7-C8-O9 168°; C7-C8-O9-C10 -78°; C8-O9-C10-C11 -5° | 0.73 |
| 4 | C1-N2-C3-C4 -81°; C6-C7-C8-O9 -61°; C7-C8-O9-C10 -178°; C8-O9-C10-C11 178° | 1.44 |
| 5 | C1-N2-C3-C4 -66°; C6-C7-C8-O9 174°; C7-C8-O9-C10 176°; C8-O9-C10-C11 2° | 1.65 |

**CN[C@@H]1CC[C@H]2[C@@H](COc3ccccc3)[C@@H]3CNCC[C@@H]3[C@@H]2C1**

| conformer | shape | ΔE (kcal/mol) |
| --- | --- | --- |
| 1 | C1-N2-C3-C4 -166°; C6-C7-C8-O9 60°; C7-C8-O9-C10 -177°; C8-O9-C10-C11 -3° | 0.00 |
| 2 | C1-N2-C3-C4 -73°; C6-C7-C8-O9 61°; C7-C8-O9-C10 180°; C8-O9-C10-C11 -179° | 0.03 |
| 3 | C1-N2-C3-C4 -71°; C6-C7-C8-O9 -75°; C7-C8-O9-C10 175°; C8-O9-C10-C11 3° | 0.13 |
| 4 | C1-N2-C3-C4 -71°; C6-C7-C8-O9 174°; C7-C8-O9-C10 74°; C8-O9-C10-C11 -170° | 0.98 |